Vibrations of CC(=O)C[C@H]1CC[C@@H]1C1CC1, C10H16O, computed (gas phase, harmonic)

Vibrational wavenumbers, cm⁻¹: 46, 60, 82, 91, 111, 161, 172, 226, 286, 352, 399, 423, 452, 523, 561, 634, 753, 795, 812, 818, 836, 877, 906, 925, 944, 953, 975, 998, 1005, 1052, 1065, 1084, 1105, 1120, 1130, 1137, 1155, 1202, 1215, 1222, 1239, 1256, 1258, 1264, 1273, 1292, 1310, 1334, 1389, 1393, 1447, 1471, 1475, 1475, 1487, 1489, 1508, 1519, 1766, 3024, 3026, 3039, 3044, 3058, 3059, 3100, 3115, 3116, 3127, 3134, 3142, 3148, 3161, 3228, 3241
Zero-point energy: 150.2 kcal/mol
Entropy at 298.15 K (vibrations below 60 cm^-1 counted as 60): 450.3 J/(mol K)
Rotational constants (GHz): 1.268, 0.981, 0.649